Conformers, calculated (gas phase, atoms numbered as in the SMILES, hydrogens last, ±0.004 eV):

CC(=O)[C@@](OC(F)(F)F)(B(O)O)[C@@]1(Cl)CCNC1

conformer	shape	relative energy (eV)
1	C1-C2-C4-O5 8°; C2-C4-O5-C6 80°; C4-O5-C6-F7 -12°; C2-C4-B10-O11 24°; C4-B10-O11-H22 0°; hydrogen bond O11-H···O3 1.87 Å	0.000
2	C1-C2-C4-O5 17°; C2-C4-O5-C6 80°; C4-O5-C6-F7 108°; C2-C4-B10-O11 21°; C4-B10-O11-H22 1°; hydrogen bond O11-H···O3 1.86 Å	0.108
3	C1-C2-C4-O5 -42°; C2-C4-O5-C6 -64°; C4-O5-C6-F7 146°; C2-C4-B10-O11 -128°; C4-B10-O11-H22 -3°; hydrogen bond O11-H···O5 2.15 Å	0.207
4	C1-C2-C4-O5 -169°; C2-C4-O5-C6 84°; C4-O5-C6-F7 -51°; C2-C4-B10-O11 160°; C4-B10-O11-H22 178°	0.439
5	C1-C2-C4-O5 4°; C2-C4-O5-C6 120°; C4-O5-C6-F7 154°; C2-C4-B10-O11 121°; C4-B10-O11-H22 -175°	0.469

CC(=O)[C@@H](OC(F)(F)F)[C@@H](C)c1cnc(C(F)(F)F)nc1/C=N/O

conformer	shape	relative energy (eV)
1	C1-C2-C4-O5 -10°; C2-C4-O5-C6 -98°; C4-O5-C6-F7 171°; C2-C4-C10-C11 -57°; C4-C10-C12-C13 -101°	0.000
2	C1-C2-C4-O5 36°; C2-C4-O5-C6 -136°; C4-O5-C6-F7 167°; C2-C4-C10-C11 -59°; C4-C10-C12-C13 -104°	0.036
3	C1-C2-C4-O5 -6°; C2-C4-O5-C6 -104°; C4-O5-C6-F7 57°; C2-C4-C10-C11 178°; C4-C10-C12-C13 -68°	0.038
4	C1-C2-C4-O5 146°; C2-C4-O5-C6 -88°; C4-O5-C6-F7 173°; C2-C4-C10-C11 171°; C4-C10-C12-C13 -82°	0.095
5	C1-C2-C4-O5 -6°; C2-C4-O5-C6 -104°; C4-O5-C6-F7 176°; C2-C4-C10-C11 176°; C4-C10-C12-C13 -74°	0.124

CC(=O)[C@@H](O/N=C/c1nnno1)O[C@H]1CCCCN1

conformer	shape	relative energy (eV)
1	C1-C2-C4-O5 -164°; C2-C4-O5-N6 -147°; C4-O5-N6-C7 -179°; N6-C7-C8-N9 -8°; C2-C4-O13-C14 160°; O13 on C14 axial	0.000
2	C1-C2-C4-O5 -41°; C2-C4-O5-N6 -64°; C4-O5-N6-C7 -177°; N6-C7-C8-N9 -179°; C2-C4-O13-C14 139°; O13 on C14 equatorial	0.002
3	C1-C2-C4-O5 -152°; C2-C4-O5-N6 -140°; C4-O5-N6-C7 -177°; N6-C7-C8-N9 -179°; C2-C4-O13-C14 167°; O13 on C14 equatorial	0.039
4	C1-C2-C4-O5 46°; C2-C4-O5-N6 48°; C4-O5-N6-C7 161°; N6-C7-C8-N9 1°; C2-C4-O13-C14 -63°; O13 on C14 equatorial	0.066
5	C1-C2-C4-O5 -74°; C2-C4-O5-N6 -128°; C4-O5-N6-C7 177°; N6-C7-C8-N9 -179°; C2-C4-O13-C14 151°; O13 on C14 equatorial	0.095

CC(=O)[C@@H](O/N=C\c1nnno1)O[C@@H]1CCCCN1

conformer	shape	relative energy (eV)
1	C1-C2-C4-O5 -114°; C2-C4-O5-N6 49°; C4-O5-N6-C7 174°; N6-C7-C8-N9 -8°; C2-C4-O13-C14 166°; O13 on C14 axial	0.000
2	C1-C2-C4-O5 5°; C2-C4-O5-N6 -156°; C4-O5-N6-C7 -166°; N6-C7-C8-N9 6°; C2-C4-O13-C14 -68°; O13 on C14 equatorial	0.004
3	C1-C2-C4-O5 34°; C2-C4-O5-N6 -163°; C4-O5-N6-C7 -173°; N6-C7-C8-N9 175°; C2-C4-O13-C14 109°; O13 on C14 equatorial	0.019
4	C1-C2-C4-O5 -43°; C2-C4-O5-N6 -63°; C4-O5-N6-C7 -173°; N6-C7-C8-N9 -178°; C2-C4-O13-C14 145°; O13 on C14 equatorial	0.028
5	C1-C2-C4-O5 37°; C2-C4-O5-N6 -164°; C4-O5-N6-C7 -175°; N6-C7-C8-N9 176°; C2-C4-O13-C14 91°; O13 on C14 equatorial	0.044

CC(=O)[C@@H](Oc1cc2c(o1)CCCCN2)N(C)C

conformer	shape	relative energy (eV)
1	C1-C2-C4-O5 170°; C2-C4-O5-C6 -66°; C4-O5-C6-C7 166°; C2-C4-N16-C17 170°	0.000
2	C1-C2-C4-O5 -21°; C2-C4-O5-C6 -77°; C4-O5-C6-C7 5°; C2-C4-N16-C17 -58°	0.006
3	C1-C2-C4-O5 -14°; C2-C4-O5-C6 -162°; C4-O5-C6-C7 -13°; C2-C4-N16-C17 78°	0.020
4	C1-C2-C4-O5 177°; C2-C4-O5-C6 -78°; C4-O5-C6-C7 0°; C2-C4-N16-C17 -64°	0.021
5	C1-C2-C4-O5 -46°; C2-C4-O5-C6 -72°; C4-O5-C6-C7 5°; C2-C4-N16-C17 177°	0.023

CC(=O)[C@@H](Oc1cccc(O)c1)c1cccc2c(C)nsc12

conformer	shape	relative energy (eV)
1	C1-C2-C4-O5 -34°; C2-C4-O5-C6 -69°; C4-O5-C6-C7 178°; C9-C10-O11-H30 0°; C2-C4-C13-C14 77°	0.000
2	C1-C2-C4-O5 -27°; C2-C4-O5-C6 -163°; C4-O5-C6-C7 -3°; C9-C10-O11-H30 -179°; C2-C4-C13-C14 83°	0.004
3	C1-C2-C4-O5 -29°; C2-C4-O5-C6 -161°; C4-O5-C6-C7 -9°; C9-C10-O11-H30 0°; C2-C4-C13-C14 81°	0.007
4	C1-C2-C4-O5 -34°; C2-C4-O5-C6 -70°; C4-O5-C6-C7 -1°; C9-C10-O11-H30 0°; C2-C4-C13-C14 -105°	0.038